# Bond dissociation enthalpy by substituent, computed (gas phase, 298.15 K, machine-learned potential, ±0.02 eV)

substituent	molecule	product	bond dissociation enthalpy (eV)
amino	NCNS(=O)(=O)c1cccc(S)c1	NCN[S](=O)=O + Sc1c[c]ccc1	3.604
dimethylamino	CN(C)CNS(=O)(=O)c1cccc(S)c1	CN(C)CN[S](=O)=O + Sc1c[c]ccc1	3.647
isopropyl	CC(C)CNS(=O)(=O)c1cccc(S)c1	CC(C)CN[S](=O)=O + Sc1c[c]ccc1	3.661
aminomethyl	NCCNS(=O)(=O)c1cccc(S)c1	NCCN[S](=O)=O + Sc1c[c]ccc1	3.667
H	CNS(=O)(=O)c1cccc(S)c1	CN[S](=O)=O + Sc1c[c]ccc1	3.675
mercapto	O=S(=O)(NCS)c1cccc(S)c1	O=[S](=O)NCS + Sc1c[c]ccc1	3.690
fluoro	O=S(=O)(NCF)c1cccc(S)c1	O=[S](=O)NCF + Sc1c[c]ccc1	3.707
cyano	N#CCNS(=O)(=O)c1cccc(S)c1	N#CCN[S](=O)=O + Sc1c[c]ccc1	3.738
methylsulfonyl	CS(=O)(=O)CNS(=O)(=O)c1cccc(S)c1	CS(=O)(=O)CN[S](=O)=O + Sc1c[c]ccc1	3.740
phenyl	O=S(=O)(NCc1ccccc1)c1cccc(S)c1	O=[S](=O)NCc1ccccc1 + Sc1c[c]ccc1	3.744
hydroxy	O=S(=O)(NCO)c1cccc(S)c1	O=[S](=O)NCO + Sc1c[c]ccc1	3.757
nitro	O=[N+]([O-])CNS(=O)(=O)c1cccc(S)c1	O=[N+]([O-])CN[S](=O)=O + Sc1c[c]ccc1	3.758

substituent	molecule	product	bond dissociation enthalpy (eV)
nitro	CC(=O)OC(C[N+](=O)[O-])C1CC1	CC(=O)O[C](C[N+](=O)[O-])C1CC1 + [H]	4.182
trifluoromethyl	CC(=O)OC(CC(F)(F)F)C1CC1	CC(=O)O[C](CC(F)(F)F)C1CC1 + [H]	4.217
cyclobutyl	CC(=O)OC(CC1CCC1)C1CC1	CC(=O)O[C](CC1CCC1)C1CC1 + [H]	4.255
H	CC(=O)OC(C)C1CC1	C[C](OC(C)=O)C1CC1 + [H]	4.258
cyano	CC(=O)OC(CC#N)C1CC1	CC(=O)O[C](CC#N)C1CC1 + [H]	4.278
chloromethyl	CC(=O)OC(CCCl)C1CC1	CC(=O)O[C](CCCl)C1CC1 + [H]	4.283
2-hydroxyethyl	CC(=O)OC(CCCO)C1CC1	CC(=O)O[C](CCCO)C1CC1 + [H]	4.347